# Geometry and vibrations of C#CC/N=C(/C[SiH3])OC, C6H11NOSi, computed (isolated molecules, Å, at the energy minimum)

Frequencies (harmonic, cm-1): 34, 48, 88, 100, 130, 189, 223, 228, 272, 302, 327, 447, 496, 532, 583, 628, 635, 658, 688, 782, 815, 853, 942, 946, 959, 982, 1008, 1073, 1134, 1161, 1168, 1179, 1223, 1278, 1322, 1365, 1442, 1487, 1496, 1511, 1512, 1724, 2175, 2221, 2279, 2288, 3037, 3044, 3047, 3082, 3103, 3124, 3163, 3465
Zero-point energy: 407 kJ/mol
Entropy at 298.15 K (vibrations below 60 cm^-1 counted as 60): 442.6 J/(mol K)
Rotational constants (GHz): 1.718, 0.909, 0.673

20
C#CC/N=C(/C[SiH3])OC
H 2.4876 -3.0213 1.0678
H 0.5381 -2.4291 2.3145
H -3.2263 0.4740 -3.1544
H -2.9319 -0.2672 0.9763
C -2.9235 0.4167 -2.1390
H 2.1223 -0.1136 1.1253
C -2.5815 0.3561 -0.9851
H 0.3552 -3.1336 -0.0066
O 0.1490 1.4130 -0.1155
H 1.8765 1.5535 -1.2673
C 1.3756 2.0547 -0.4413
H 1.9908 -0.6259 -0.5401
C 0.1660 0.1196 0.2888
H -2.0765 1.2693 0.8270
H 2.0416 2.1012 0.4187
H 1.1050 3.0606 -0.7434
N -0.9164 -0.4861 0.5645
C 1.4609 -0.6167 0.4156
C -2.1637 0.2615 0.4158
Si 1.1512 -2.3868 0.9782